Calculated positions (Å) and forces (eV/Å, ±0.009), distorted molecules. Atoms in the order of the SMILES, hydrogens last

## COc1ccc(CSSCCN)cc1

Energy above the relaxed shape: 11.47 eV

C1: at (0.52, 4.34, 0.48); force (5.72, -13.21, 7.94)
O2: at (-0.41, 3.37, 0.15); force (-1.18, 11.78, -6.78)
C3: at (-0.53, 2.33, 0.64); force (-1.70, -17.00, 6.37)
C4: at (0.50, 1.55, 1.45); force (-0.35, 3.67, -0.15)
C5: at (0.25, 0.25, 1.85); force (6.50, 0.26, 3.42)
C6: at (-0.82, -0.46, 1.56); force (9.39, -9.81, 7.27)
C7: at (-0.70, -2.26, 1.95); force (-1.45, 5.24, 1.04)
S8: at (-0.51, -3.18, 0.46); force (-0.38, -0.39, -0.02)
S9: at (1.27, -2.66, -0.29); force (1.30, -0.04, 0.32)
C10: at (1.01, -1.25, -1.41); force (-4.55, 0.05, 4.08)
C11: at (0.12, -1.64, -2.49); force (-2.13, 4.16, 1.71)
N12: at (0.62, -2.52, -3.30); force (2.19, -9.47, -8.41)
C13: at (-1.66, 0.03, 0.89); force (-14.49, 4.56, -9.23)
C14: at (-1.76, 1.35, 0.38); force (12.55, -2.20, 7.92)
H15: at (0.49, 5.20, 0.17); force (-1.11, 8.57, -3.89)
H16: at (1.72, 3.65, 0.22); force (-3.19, 2.63, 0.46)
H17: at (0.53, 4.21, 1.71); force (0.24, 1.23, -2.91)
H18: at (1.40, 2.13, 1.90); force (-1.40, -1.27, -1.02)
H19: at (1.14, -0.30, 2.51); force (-2.27, 1.68, -1.77)
H20: at (0.06, -2.29, 2.84); force (-1.55, -0.41, -1.84)
H21: at (-1.82, -2.16, 2.19); force (1.53, -1.46, 0.29)
H22: at (0.53, -0.38, -0.84); force (0.68, -1.28, -0.66)
H23: at (1.88, -0.93, -1.74); force (4.81, 1.23, -1.52)
H24: at (-0.80, -1.80, -2.07); force (-2.47, -0.54, 0.95)
H25: at (0.08, -0.79, -3.09); force (-0.89, 2.20, -0.73)
H26: at (0.97, -3.41, -2.92); force (-0.26, 0.85, 0.40)
H27: at (0.00, -3.04, -4.27); force (1.82, 2.81, 3.98)
H28: at (-2.60, -0.66, 0.64); force (1.76, 1.57, 0.11)
H29: at (-2.36, 1.73, -0.14); force (-9.12, 4.58, -7.34)

Bond to hydrogen, length, relaxed length, force on H away from its neighbour:
C1–H15 0.91 1.09 9.41
C1–H16 1.41 1.09 -4.09
C1–H17 1.24 1.09 -3.02
C4–H18 1.16 1.08 -2.11
C5–H19 1.24 1.08 -3.32
C7–H20 1.17 1.09 -2.39
C7–H21 1.15 1.08 -1.56
C10–H22 1.15 1.10 -1.59
C10–H23 0.98 1.09 5.16
C11–H24 1.02 1.09 2.69
C11–H25 1.04 1.09 2.25
N12–H26 1.03 1.01 -0.68
N12–H27 1.26 1.01 -5.11
C13–H28 1.19 1.08 -2.32
C14–H29 0.88 1.08 12.53

## COc1ccc(CC(=O)C[C@@H](O)C=O)cc1

Energy above the relaxed shape: 0.17 eV

C1: at (1.12, -0.15, -4.95); force (-0.01, -0.02, 0.02)
O2: at (-0.01, -0.62, -4.22); force (0.02, 0.01, -0.01)
C3: at (0.15, -0.76, -2.88); force (-0.09, -0.03, -0.12)
C4: at (1.31, -0.45, -2.18); force (0.02, 0.00, 0.04)
C5: at (1.35, -0.65, -0.80); force (0.01, 0.01, 0.00)
C6: at (0.26, -1.14, -0.10); force (0.02, 0.01, 0.00)
C7: at (0.28, -1.33, 1.39); force (0.00, 0.00, 0.00)
C8: at (-0.65, -0.38, 2.10); force (0.00, 0.02, -0.01)
O9: at (-1.46, -0.77, 2.92); force (0.00, -0.01, 0.01)
C10: at (-0.56, 1.09, 1.75); force (-0.03, 0.01, 0.01)
C11: at (-0.89, 1.97, 2.94); force (0.02, 0.00, -0.03)
O12: at (-2.23, 1.84, 3.39); force (-0.01, 0.00, 0.00)
C13: at (0.06, 1.71, 4.10); force (0.03, 0.00, 0.02)
O14: at (1.10, 1.11, 3.98); force (-0.03, 0.01, 0.00)
C15: at (-0.90, -1.45, -0.82); force (-0.12, -0.05, -0.03)
C16: at (-0.96, -1.26, -2.19); force (-2.17, -0.58, -1.31)
H17: at (0.81, -0.12, -5.98); force (-0.01, 0.00, -0.01)
H18: at (1.96, -0.84, -4.84); force (0.01, 0.01, 0.00)
H19: at (1.41, 0.84, -4.62); force (0.00, 0.01, 0.00)
H20: at (2.18, -0.07, -2.68); force (-0.01, -0.01, 0.00)
H21: at (2.26, -0.40, -0.26); force (-0.01, 0.00, -0.01)
H22: at (0.01, -2.34, 1.69); force (0.00, 0.00, -0.01)
H23: at (1.29, -1.12, 1.78); force (0.00, -0.01, 0.00)
H24: at (0.44, 1.32, 1.38); force (0.02, 0.00, 0.00)
H25: at (-1.26, 1.29, 0.94); force (0.00, 0.00, 0.00)
H26: at (-0.77, 3.02, 2.67); force (0.00, -0.01, 0.01)
H27: at (-2.38, 0.89, 3.48); force (0.00, 0.00, 0.00)
H28: at (-0.28, 2.10, 5.07); force (0.00, -0.01, -0.01)
H29: at (-1.77, -1.84, -0.30); force (0.01, 0.01, 0.00)
H30: at (-1.94, -1.52, -2.81); force (2.33, 0.62, 1.44)

Bond to hydrogen, length, relaxed length, force on H away from its neighbour:
C1–H17 1.08 1.08 0.01
C1–H18 1.09 1.09 0.00
C1–H19 1.08 1.08 0.01
C4–H20 1.07 1.07 -0.01
C5–H21 1.09 1.09 -0.01
C7–H22 1.09 1.09 0.00
C7–H23 1.10 1.10 0.00
C10–H24 1.09 1.09 0.02
C10–H25 1.09 1.09 0.00
C11–H26 1.09 1.09 -0.01
O12–H27 0.97 0.97 0.00
C13–H28 1.10 1.10 -0.01
C15–H29 1.09 1.09 -0.01
C16–H30 1.19 1.09 -2.81

## C=CCC(CS(C)(=O)=O)(OC)OC

Energy above the relaxed shape: 6.23 eV

C1: at (2.24, -2.67, -0.48); force (-15.84, 7.55, 0.29)
C2: at (1.49, -1.62, -1.27); force (8.73, -4.18, 1.40)
C3: at (0.17, -1.16, -1.02); force (-1.07, -1.56, -1.08)
C4: at (0.11, 0.23, -0.60); force (-3.25, -0.29, 4.40)
C5: at (0.73, 0.29, 0.83); force (-0.38, 5.36, 1.53)
S6: at (0.06, -0.47, 2.29); force (-1.07, 5.78, -4.22)
C7: at (-1.35, 0.37, 2.63); force (-1.05, 2.98, 6.92)
O8: at (0.91, -0.33, 3.32); force (4.86, 1.11, 5.29)
O9: at (-0.35, -1.68, 1.91); force (-2.67, -9.40, -2.56)
O10: at (-1.27, 0.62, -0.36); force (0.12, -0.31, -1.31)
C11: at (-2.16, 0.52, -1.57); force (0.25, -4.19, 5.54)
O12: at (0.67, 1.01, -1.47); force (1.65, 2.14, -2.96)
C13: at (0.64, 2.41, -1.29); force (2.81, -2.86, 8.41)
H14: at (3.06, -3.01, -0.66); force (9.79, -3.85, -2.16)
H15: at (1.45, -3.07, 0.22); force (1.85, -0.18, -0.39)
H16: at (2.26, -1.12, -1.99); force (-2.19, -0.46, 1.00)
H17: at (-0.44, -1.86, -0.47); force (0.30, 0.18, 1.14)
H18: at (-0.30, -1.31, -1.95); force (-0.84, 0.61, -1.70)
H19: at (0.79, 1.51, 1.22); force (-0.34, -3.13, -1.28)
H20: at (1.76, 0.08, 0.78); force (1.42, -0.79, 0.02)
H21: at (-1.80, -0.13, 3.67); force (1.09, 0.64, -2.94)
H22: at (-1.12, 1.41, 3.13); force (-0.25, -1.78, -1.55)
H23: at (-2.09, 0.46, 1.92); force (-1.27, -0.10, -1.70)
H24: at (-1.73, 0.93, -2.36); force (1.71, 1.49, -3.62)
H25: at (-2.49, -0.57, -1.61); force (0.53, 1.49, -0.67)
H26: at (-2.92, 1.06, -1.14); force (-2.28, 1.40, 0.03)
H27: at (0.83, 2.90, -2.08); force (1.50, 2.91, -6.24)
H28: at (1.61, 2.72, -0.46); force (-2.81, -0.72, -2.31)
H29: at (-0.24, 2.77, -0.85); force (-1.28, 0.17, 0.72)

Bond to hydrogen, length, relaxed length, force on H away from its neighbour:
C1–H14 0.91 1.08 10.74
C1–H15 1.13 1.08 -1.47
C2–H16 1.17 1.09 -2.26
C3–H17 1.08 1.09 0.29
C3–H18 1.05 1.09 1.79
C5–H19 1.28 1.09 -3.38
C5–H20 1.05 1.09 1.55
C7–H21 1.24 1.09 -3.12
C7–H22 1.18 1.09 -2.28
C7–H23 1.03 1.08 2.08
C11–H24 0.99 1.09 4.26
C11–H25 1.14 1.08 -1.56
C11–H26 1.03 1.09 2.44
C13–H27 0.95 1.08 7.00
C13–H28 1.31 1.09 -3.70
C13–H29 1.05 1.09 1.44

## COCC=C=CB(O)O

Energy above the relaxed shape: 2.23 eV

C1: at (-1.41, -0.36, -3.35); force (-1.28, 0.80, 1.09)
O2: at (-1.60, 0.40, -1.69); force (-2.50, -2.70, -7.78)
C3: at (-0.34, 0.19, -1.36); force (2.55, 0.87, 3.34)
C4: at (-0.54, 0.88, -0.05); force (1.92, 0.23, 1.82)
C5: at (-0.37, 0.28, 1.11); force (0.05, 0.16, 0.05)
C6: at (-0.10, -0.29, 2.26); force (-0.05, -0.06, 0.10)
B7: at (1.33, -0.19, 2.87); force (-0.12, 0.05, 0.01)
O8: at (1.57, -0.80, 4.06); force (0.00, -0.01, 0.01)
O9: at (2.36, 0.47, 2.26); force (0.05, 0.01, -0.02)
H10: at (-1.11, -1.40, -3.28); force (-0.09, 0.34, 0.78)
H11: at (-2.38, -0.29, -3.84); force (-0.12, 0.18, 0.35)
H12: at (-0.67, 0.18, -3.95); force (-0.08, 0.37, 0.76)
H13: at (-0.02, -0.85, -1.20); force (-0.19, -0.12, -0.14)
H14: at (0.44, 0.70, -1.93); force (-0.20, 0.04, -0.28)
H15: at (-0.89, 1.90, -0.07); force (0.04, -0.06, -0.10)
H16: at (-0.88, -0.83, 2.77); force (0.03, -0.09, -0.01)
H17: at (2.47, -0.68, 4.35); force (0.02, 0.00, 0.00)
H18: at (2.08, 0.87, 1.43); force (-0.02, -0.01, 0.02)

Bond to hydrogen, length, relaxed length, force on H away from its neighbour:
C1–H10 1.08 1.08 -0.30
C1–H11 1.09 1.09 -0.04
C1–H12 1.10 1.10 -0.29
C3–H13 1.10 1.10 0.04
C3–H14 1.09 1.09 0.02
C4–H15 1.08 1.08 -0.07
C6–H16 1.08 1.08 0.02
O8–H17 0.95 0.95 0.02
O9–H18 0.96 0.96 -0.02

## COC(=O)[C@@H]1N[C@@H]1S

Energy above the relaxed shape: 5.64 eV

C1: at (2.23, -0.34, 1.56); force (-4.33, -7.40, -13.72)
O2: at (0.88, 0.08, 1.25); force (2.32, 4.89, 6.00)
C3: at (0.17, -0.41, 0.38); force (-8.02, 8.30, 4.13)
O4: at (0.47, -1.13, -0.38); force (4.30, -10.93, -10.39)
C5: at (-1.27, 0.30, 0.22); force (1.07, 1.23, 1.48)
N6: at (-2.22, -0.40, -0.70); force (-8.32, 18.57, 5.76)
C7: at (-1.54, 0.98, -1.13); force (0.18, -6.21, 3.79)
S8: at (-0.64, 0.97, -2.50); force (1.95, 1.13, -3.30)
H9: at (1.93, -1.45, 1.54); force (2.17, 1.18, 0.79)
H10: at (2.50, 0.07, 2.31); force (3.25, 4.81, 9.21)
H11: at (2.87, -0.13, 0.54); force (-1.14, -0.46, 2.85)
H12: at (-1.51, 0.86, 1.23); force (-0.30, -1.28, -2.19)
H13: at (-1.85, -1.10, -0.83); force (8.97, -15.87, -4.61)
H14: at (-2.22, 1.71, -1.04); force (-2.49, 2.56, 0.02)
H15: at (0.16, -0.03, -2.20); force (0.39, -0.52, 0.19)

Bond to hydrogen, length, relaxed length, force on H away from its neighbour:
C1–H9 1.15 1.08 -1.72
C1–H10 0.90 1.08 10.88
C1–H11 1.22 1.09 -3.05
C5–H12 1.18 1.08 -2.42
N6–H13 0.80 1.02 18.73
C7–H14 1.00 1.08 3.56
S8–H15 1.32 1.35 0.68

## FC(F)(F)c1ccc([C@@H]2O[C@@H]2[C@@H]2CO2)cc1

Energy above the relaxed shape: 0.17 eV

F1: at (0.37, 4.52, 0.66); force (0.00, -0.01, 0.00)
C2: at (0.26, 3.46, 1.47); force (0.02, 0.02, 0.00)
F3: at (1.18, 3.59, 2.42); force (0.00, 0.00, 0.01)
F4: at (-0.94, 3.55, 2.05); force (0.00, 0.00, 0.00)
C5: at (0.41, 2.17, 0.71); force (-0.03, -0.02, -0.02)
C6: at (1.58, 1.42, 0.82); force (0.12, -0.02, 0.06)
C7: at (1.70, 0.25, 0.08); force (2.15, -1.39, 0.15)
C8: at (0.67, -0.18, -0.75); force (0.09, -0.10, -0.02)
C9: at (0.83, -1.45, -1.50); force (0.04, -0.01, -0.01)
O10: at (-0.12, -1.73, -2.53); force (-0.02, 0.01, -0.01)
C11: at (-0.13, -2.57, -1.38); force (0.00, 0.01, 0.01)
C12: at (-1.36, -2.52, -0.54); force (-0.02, -0.02, 0.02)
C13: at (-1.33, -2.13, 0.87); force (-0.02, 0.00, 0.00)
O14: at (-1.41, -3.51, 0.49); force (0.00, 0.02, -0.01)
C15: at (-0.49, 0.59, -0.86); force (0.01, 0.03, 0.04)
C16: at (-0.62, 1.76, -0.13); force (-0.01, 0.00, -0.02)
H17: at (2.38, 1.75, 1.46); force (-0.01, 0.00, 0.00)
H18: at (2.70, -0.40, 0.16); force (-2.33, 1.50, -0.19)
H19: at (1.85, -1.70, -1.76); force (-0.03, 0.01, 0.01)
H20: at (0.25, -3.57, -1.56); force (0.01, -0.02, 0.00)
H21: at (-2.28, -2.40, -1.09); force (0.01, 0.00, 0.01)
H22: at (-2.22, -1.73, 1.33); force (0.01, 0.00, -0.01)
H23: at (-0.39, -1.83, 1.31); force (0.01, 0.00, 0.00)
H24: at (-1.28, 0.27, -1.52); force (0.00, -0.01, -0.01)
H25: at (-1.52, 2.35, -0.21); force (0.00, 0.00, 0.00)

Bond to hydrogen, length, relaxed length, force on H away from its neighbour:
C6–H17 1.08 1.08 -0.01
C7–H18 1.20 1.09 -2.78
C9–H19 1.08 1.08 -0.03
C11–H20 1.08 1.08 0.02
C12–H21 1.08 1.08 -0.01
C13–H22 1.08 1.08 -0.01
C13–H23 1.08 1.08 0.01
C15–H24 1.08 1.08 0.01
C16–H25 1.08 1.08 0.00